Heats of reaction, calculated (gas phase, 298.15 K, ±0.6 kcal/mol)

reaction: type | reaction enthalpy (kcal/mol) | ΔG (kcal/mol)
- O=CCNC(=O)C[SiH3] + C ⇌ C=O + CCNC(=O)C[SiH3]: exchange of groups with methane | 10.9 | 9.4
- O=CCNC(=O)C[SiH3] + O ⇌ NCC=O + O=C(O)C[SiH3]: hydrolysis of the C(=O)-N bond | 7.0 | 5.6
- O=CCNC(=O)C[SiH3] + OO ⇌ O=C(O)CNC(=O)C[SiH3] + O: oxidation of the C(=O)-H group with hydrogen peroxide | -87.5 | -86.0
- O=CCNC(=O)C[SiH3] + C ⇌ CC=O + CNC(=O)C[SiH3]: exchange of groups with methane | 4.6 | 1.5
- CC#CCC(=O)C(O)F + ClCl ⇌ CC#CCC(=O)C(O)(F)Cl + Cl: chlorination of a saturated carbon | -29.9 | -29.1
- CC#CCC(=O)C(O)F + CN ⇌ CC#CCC(=NC)C(O)F + O: imine formation with methylamine | -4.0 | -2.9
- CC#CCC(=O)C(O)F + NO ⇌ CC#CCC(=NO)C(O)F + O: oxime formation | -11.6 | -9.6
- CC#CCC(=O)C(O)F + [H][H] ⇌ CC#CCC(O)C(O)F: hydrogenation of the C=O bond | -20.4 | -11.3
- NCC1CCCSC1 + C ⇌ CC1CCCSC1 + CN: exchange of groups with methane | 4.5 | 2.6
- NCC1CCCSC1 + ClCl ⇌ NCC1CSCC(Cl)C1 + Cl: chlorination of a saturated carbon | -32.3 | -31.8
- NCC1CCCSC1 + OO ⇌ NCC1CCCS(=O)C1 + O: oxidation of the sulfur atom with hydrogen peroxide | -52.2 | -50.8
- NCC1CCCSC1 + ClCl ⇌ NC(Cl)C1CCCSC1 + Cl: chlorination of a saturated carbon | -35.4 | -34.5
- COC(=O)COCF + C ⇌ CCOCF + COC=O: exchange of groups with methane | 5.7 | 3.5
- COC(=O)COCF + O ⇌ CO + O=C(O)COCF: hydrolysis of the C(=O)-O bond | 5.1 | 3.9
- COC(=O)COCF + ClCl ⇌ COC(=O)C(Cl)OCF + Cl: chlorination of a saturated carbon | -26.9 | -26.4
- COC(=O)COCF + ClCl ⇌ COC(=O)COC(F)Cl + Cl: chlorination of a saturated carbon | -29.9 | -29.0
- NC(=O)C#CCC(N)=O + ClCl ⇌ NC(=O)C#CC(Cl)C(N)=O + Cl: chlorination of a saturated carbon | -21.6 | -20.9
- NC(=O)C#CCC(N)=O + [H][H] ⇌ NC(=O)C=CCC(N)=O: hydrogenation of the C#C bond to C=C | -45.2 | -34.5
- NC(=O)C#CCC(N)=O + C ⇌ C#CCC(N)=O + CC(N)=O: exchange of groups with methane | 2.7 | 0.2
- NC(=O)C#CCC(N)=O + O ⇌ N + NC(=O)C#CCC(=O)O: hydrolysis of the C(=O)-N bond | 3.9 | 4.0
- C=CCNC(=O)OCC(C)=O + Cl ⇌ CC(=O)COC(=O)NCCCCl: addition of hydrogen chloride to the C=C bond | -14.3 | -3.7
- C=CCNC(=O)OCC(C)=O + NO ⇌ C=CCNC(=O)OCC(C)=NO + O: oxime formation | -10.2 | -8.4
- C=CCNC(=O)OCC(C)=O + C=CC=C ⇌ CC(=O)COC(=O)NCC1CC=CCC1: Diels-Alder reaction with 1,3-butadiene | -39.7 | -25.0
- C=CCNC(=O)OCC(C)=O + O ⇌ C=CCNC(=O)OCC(C)(O)O: hydration of the carbonyl group | -7.5 | 4.5
- C#Cc1ccc(Br)cc1 + ClCl ⇌ C#Cc1ccc(Br)c(Cl)c1 + Cl: chlorination of the aromatic ring | -26.8 | -26.7
- C#Cc1ccc(Br)cc1 + C ⇌ C#C + Cc1ccc(Br)cc1: exchange of groups with methane | 7.7 | 6.6
- C#Cc1ccc(Br)cc1 + O[N+](=O)[O-] ⇌ C#Cc1ccc(Br)cc1[N+](=O)[O-] + O: nitration of the aromatic ring with nitric acid | -23.9 | -23.0
- C#Cc1ccc(Br)cc1 + O[N+](=O)[O-] ⇌ C#Cc1ccc(Br)c([N+](=O)[O-])c1 + O: nitration of the aromatic ring with nitric acid | -22.4 | -21.5
- CC(=O)OCC=[N+]=[N-] + O ⇌ CC(=O)OCCO + N#N: exchange of diazo nitrogen for water | -57.1 | -56.1
- CC(=O)OCC=[N+]=[N-] + ClCl ⇌ CC(=O)OC(Cl)C=[N+]=[N-] + Cl: chlorination of a saturated carbon | -27.3 | -27.1
- CC(=O)OCC=[N+]=[N-] + C ⇌ CC=[N+]=[N-] + COC(C)=O: exchange of groups with methane | 6.2 | 3.1
- CC(=O)OCC=[N+]=[N-] + C ⇌ C=[N+]=[N-] + CCOC(C)=O: exchange of groups with methane | 3.2 | 1.4
- COC1CC(SC)CCC1S + OO ⇌ COC1CC(S(C)=O)CCC1S + O: oxidation of the sulfur atom with hydrogen peroxide | -51.7 | -50.3
- COC1CC(SC)CCC1S + ClCl ⇌ COC1CC(SC)CCC1(S)Cl + Cl: chlorination of a saturated carbon | -28.2 | -27.4
- COC1CC(SC)CCC1S + ClCl ⇌ COC1CC(Cl)(SC)CCC1S + Cl: chlorination of a saturated carbon | -31.3 | -30.3
- CC(C)(C)CC(O)CC(N)=O + ClCl ⇌ CC(C)(C)CC(O)(Cl)CC(N)=O + Cl: chlorination of a saturated carbon | -33.7 | -32.1
- CC(C)(C)CC(O)CC(N)=O ⇌ CC(C)(C)C=CCC(N)=O + O: loss of water | 11.6 | -0.4
- CC(C)(C)CC(O)CC(N)=O + C ⇌ CCC(O)CC(C)(C)C + NC=O: exchange of groups with methane | 12.1 | 9.4
- CC(C)(C)CC(O)CC(N)=O ⇌ CC(C)(C)CC=CC(N)=O + O: loss of water | 10.5 | -2.3
- CC(C)(C)C1CC(C(=O)O)CO1 + ClCl ⇌ CC(C)(C)C1OCC(C(=O)O)C1Cl + Cl: chlorination of a saturated carbon | -29.6 | -28.9
- CC(C)(C)C1CC(C(=O)O)CO1 + C ⇌ CC1COC(C(C)(C)C)C1 + O=CO: exchange of groups with methane | 8.9 | 6.4
- CC(C)(C)C1CC(C(=O)O)CO1 + C ⇌ CC(C)C + CC1CC(C(=O)O)CO1: exchange of groups with methane | 4.5 | 1.9
- CC(C)(C)C1CC(C(=O)O)CO1 ⇌ CC(C)(C)C1CCCO1 + O=C=O: loss of carbon dioxide | -5.5 | -16.6
- CSCNC(=O)c1cccc(C(F)(F)F)c1 + C ⇌ CSCNC=O + Cc1cccc(C(F)(F)F)c1: exchange of groups with methane | 7.8 | 4.1
- CSCNC(=O)c1cccc(C(F)(F)F)c1 + ClCl ⇌ CSCNC(=O)c1cc(Cl)cc(C(F)(F)F)c1 + Cl: chlorination of the aromatic ring | -27.8 | -27.4
- CSCNC(=O)c1cccc(C(F)(F)F)c1 + C ⇌ CSCNC(=O)c1cccc(C)c1 + FC(F)F: exchange of groups with methane | 4.6 | 1.9
- CSCNC(=O)c1cccc(C(F)(F)F)c1 + O ⇌ CSCN + O=C(O)c1cccc(C(F)(F)F)c1: hydrolysis of the C(=O)-N bond | 5.2 | 3.2